Bond dissociation enthalpies (calculated, gas phase, 298.15 K, machine-learned potential, ±2 kJ/mol)

CC(=O)Nc1cccc(C(=O)NCC(N)=O)c1

bond: radicals formed; bond dissociation enthalpy (kJ/mol)
N-H: CC(=O)Nc1cccc(C(=O)NCC([NH])=O)c1 + hydrogen atom, [H]; 476.5
C-H: CC(=O)Nc1[c]ccc(C(=O)NCC(N)=O)c1 + hydrogen atom, [H]; 473.9
C-H: CC(=O)Nc1c[c]cc(C(=O)NCC(N)=O)c1 + hydrogen atom, [H]; 473.1
C-H: CC(=O)Nc1cc[c]c(C(=O)NCC(N)=O)c1 + hydrogen atom, [H]; 468.5
C-N: CC([NH])=O + NC(=O)CNC(=O)c1c[c]ccc1; 463.7
C-H: CC(=O)Nc1[c]c(C(=O)NCC(N)=O)ccc1 + hydrogen atom, [H]; 460.6
N-H: CC(=O)Nc1cccc(C(=O)[N]CC(N)=O)c1 + hydrogen atom, [H]; 450.3
C-C: CC(=O)Nc1c[c]ccc1 + NC(=O)CN[C]=O; 432.4
C-N: CC(=O)Nc1cccc(C(=O)NC[C]=O)c1 + amino radical, [NH2]; 424.6
C-H: [CH2]C(=O)Nc1cccc(C(=O)NCC(N)=O)c1 + hydrogen atom, [H]; 411.3
N-H: CC(=O)[N]c1cccc(C(=O)NCC(N)=O)c1 + hydrogen atom, [H]; 407.8
C-N: CC(=O)Nc1cccc([C]=O)c1 + [NH]CC(N)=O; 404.3
C-N: CC(=O)Nc1cccc(C([NH])=O)c1 + [CH2]C(N)=O; 390.9
C-C: methyl radical, [CH3] + NC(=O)CNC(=O)c1cccc(N[C]=O)c1; 371.5
C-H: CC(=O)Nc1cccc(C(=O)N[CH]C(N)=O)c1 + hydrogen atom, [H]; 354.3
C-N: acetyl radical, C[C]=O + [NH]c1cccc(C(=O)NCC(N)=O)c1; 352.5
C-C: [CH2]NC(=O)c1cccc(NC(C)=O)c1 + N[C]=O; 342.9

c1n[nH]c2c1CCSC2

C-H: [c]1n[nH]c2c1CCSC2 + hydrogen atom, [H]; 489.1
N-H: C1=N[N]C2=C1CCSC2 + hydrogen atom, [H]; 436.2
C-H: [CH]1Cc2cn[nH]c2CS1 + hydrogen atom, [H]; 392.8
C-H: [CH]1CSCc2[nH]ncc21 + hydrogen atom, [H]; 373.6
C-H: [CH]1SCCc2cn[nH]c21 + hydrogen atom, [H]; 342.2

CC(=O)OC=S

C-H: [CH2]C(=O)OC=S + hydrogen atom, [H]; 411.0
C-H: CC(=O)O[C]=S + hydrogen atom, [H]; 405.5
C-C: methyl radical, [CH3] + O=[C]OC=S; 395.6
C-O: CC([O])=O + [CH]=S; 364.9
C-O: acetyl radical, C[C]=O + [O]C=S; 291.7